Distorted molecules: calculated positions (Å), relaxed positions (Å), forces (eV/Å, ±0.009) and work on the way back, half of force times distance (eV); atoms in the order of the SMILES, hydrogens last

C=C(/C=C\C(N)=O)Oc1ccccc1:

25
positions, relaxed positions, forces, work
C 0.20 1.98 -1.54 0.24 1.93 -1.55 2.48 -1.90 -8.57 0.14
C -0.18 1.68 -0.43 -0.21 1.64 -0.33 -4.36 -1.82 12.59 0.73
C -0.35 2.72 0.79 -0.33 2.63 0.74 1.06 -13.33 0.65 0.59
C -0.28 2.40 2.06 -0.37 2.34 2.05 -0.60 -3.49 -1.15 0.14
C -0.15 0.95 2.64 -0.18 0.98 2.64 -4.58 2.99 -0.57 0.11
N -1.31 0.38 3.15 -1.31 0.41 3.15 -0.99 1.88 -0.90 0.03
O 0.89 0.46 2.76 0.92 0.47 2.75 4.74 -2.25 0.48 0.06
O -0.64 0.40 0.14 -0.60 0.39 0.08 1.33 0.82 -2.96 0.11
C -0.15 -0.69 -0.64 -0.09 -0.70 -0.61 3.01 1.05 4.16 0.15
C -0.96 -1.33 -1.49 -0.90 -1.36 -1.52 3.76 -2.28 -0.48 0.15
C -0.37 -2.44 -2.13 -0.40 -2.49 -2.17 -1.51 -2.34 -2.25 0.13
C 0.89 -2.94 -1.86 0.89 -2.93 -1.90 -0.82 0.98 -0.36 0.01
C 1.69 -2.25 -0.94 1.68 -2.26 -0.98 1.79 -1.28 -0.32 0.00
C 1.22 -1.17 -0.25 1.20 -1.13 -0.32 -3.51 0.57 -2.27 0.13
H 0.33 1.18 -2.34 0.36 1.18 -2.32 -0.25 1.05 0.85 0.00
H 0.55 2.91 -1.76 0.52 2.95 -1.77 0.64 2.35 -0.55 0.04
H -0.33 3.53 0.44 -0.36 3.66 0.42 -0.07 12.02 -4.18 0.82
H -0.48 3.15 2.70 -0.45 3.15 2.76 -0.25 2.41 2.67 0.08
H -2.22 0.65 2.77 -2.20 0.70 2.79 1.09 -0.18 0.31 0.01
H -1.22 -0.55 3.45 -1.23 -0.55 3.45 0.18 -1.15 0.30 0.00
H -1.87 -1.00 -1.68 -1.89 -0.99 -1.71 -3.84 1.28 -0.87 0.06
H -0.96 -3.04 -2.95 -1.02 -3.01 -2.88 0.90 1.43 1.74 0.06
H 1.23 -3.76 -2.49 1.27 -3.81 -2.40 0.23 0.13 0.45 0.02
H 2.74 -2.59 -0.84 2.68 -2.61 -0.76 -0.94 0.37 0.29 0.04
H 1.80 -0.61 0.42 1.78 -0.60 0.42 0.51 0.71 0.93 0.00

Sum of the work: 3.61 eV. Energy above the relaxed shape: 3.46 eV

NC/C(=N\O)c1ccc([N+](=O)[O-])cc1:

23
positions, relaxed positions, forces, work
N -0.72 -1.57 -2.71 -0.66 -1.56 -2.74 4.12 0.37 -0.05 0.13
C 0.10 -0.26 -2.53 0.06 -0.30 -2.52 -1.91 -1.17 1.60 0.07
C -0.57 0.45 -1.33 -0.58 0.45 -1.38 -0.43 0.04 -3.98 0.10
N -1.60 1.20 -1.59 -1.60 1.21 -1.53 0.90 0.26 6.64 0.20
O -2.04 1.32 -2.77 -2.02 1.25 -2.87 5.06 -4.23 -4.98 0.45
C -0.07 0.26 0.01 -0.08 0.30 0.00 0.59 1.07 3.73 0.00
C 0.58 -0.89 0.49 0.55 -0.89 0.38 -1.95 -0.61 -7.43 0.44
C 1.09 -1.02 1.71 1.02 -1.05 1.68 0.69 -2.30 0.22 0.01
C 0.87 -0.03 2.53 0.84 -0.02 2.58 -0.59 3.15 4.59 0.14
N 1.32 -0.20 3.97 1.33 -0.19 3.95 -0.09 1.39 -1.81 0.02
O 1.85 -1.26 4.23 1.88 -1.24 4.24 0.22 -0.50 0.98 0.00
O 1.19 0.78 4.69 1.17 0.74 4.73 0.08 -0.85 0.24 0.02
C 0.19 1.18 2.25 0.21 1.17 2.24 1.74 -2.33 1.13 0.02
C -0.21 1.31 1.02 -0.25 1.32 0.94 -3.11 1.89 -7.04 0.35
H -0.19 -2.04 -3.45 -0.22 -2.07 -3.49 -0.79 -0.09 0.51 0.00
H -1.63 -1.42 -3.03 -1.60 -1.34 -3.04 -1.52 0.77 -0.64 0.01
H 1.10 -0.52 -2.21 1.09 -0.54 -2.24 0.13 -0.33 -0.32 0.01
H 0.13 0.36 -3.42 0.09 0.36 -3.39 -0.11 0.16 -0.01 0.00
H -2.76 1.81 -2.79 -2.76 1.86 -2.83 -5.24 3.77 0.59 0.08
H 0.59 -1.68 -0.39 0.65 -1.69 -0.33 0.42 0.93 2.31 0.08
H 1.52 -1.92 2.03 1.50 -1.96 2.00 0.47 -0.51 0.29 0.00
H 0.04 1.98 2.87 0.11 1.95 2.97 0.00 1.31 2.06 0.08
H -0.75 2.29 0.59 -0.73 2.24 0.64 1.32 -2.18 1.37 0.10

Sum of the work: 2.33 eV. Energy above the relaxed shape: 2.28 eV

OCCC/C(=N/O)c1ccc(Cl)cc1:

26
positions, relaxed positions, forces, work
O 1.48 2.65 1.90 1.51 2.72 1.84 -2.13 2.20 -2.41 0.12
C 1.84 1.26 1.72 1.85 1.36 1.61 -2.44 3.63 -2.32 0.30
C 0.70 0.51 2.23 0.80 0.40 2.15 4.88 -6.56 -3.26 0.74
C -0.59 0.79 1.76 -0.61 0.74 1.67 -3.45 -1.91 -3.84 0.26
C -0.69 0.94 0.14 -0.67 0.85 0.17 0.22 -0.12 1.61 0.03
N -0.62 2.16 -0.37 -0.68 2.05 -0.28 -0.27 -3.17 3.03 0.32
O -0.72 2.14 -1.71 -0.69 2.12 -1.68 0.64 -11.31 0.85 0.14
C -0.70 -0.44 -0.57 -0.62 -0.39 -0.64 2.68 2.69 -2.16 0.25
C 0.24 -0.66 -1.63 0.29 -0.53 -1.70 2.03 7.06 1.25 0.47
C 0.51 -1.67 -2.39 0.36 -1.72 -2.41 -6.69 -6.06 3.74 0.62
C -0.51 -2.74 -2.08 -0.50 -2.76 -2.09 2.01 -0.69 -0.45 0.02
Cl -0.51 -4.30 -2.96 -0.42 -4.24 -2.98 0.18 1.10 0.29 0.04
C -1.40 -2.67 -1.02 -1.41 -2.64 -1.05 3.14 2.95 -2.65 0.07
C -1.52 -1.46 -0.39 -1.46 -1.45 -0.33 -2.63 -0.36 3.65 0.03
H 0.80 2.98 1.14 0.80 2.94 1.23 2.52 -1.51 2.72 0.15
H 1.96 1.16 0.66 1.99 1.19 0.53 -0.10 -0.62 -1.14 0.06
H 2.80 1.26 2.05 2.80 1.19 2.09 2.28 -1.12 1.95 0.08
H 0.79 0.43 3.21 0.81 0.43 3.24 -0.15 -0.22 4.30 0.06
H 1.02 -0.67 1.82 1.07 -0.62 1.85 -0.94 2.58 1.17 0.06
H -0.90 1.62 2.22 -0.92 1.69 2.09 -1.42 3.22 1.08 0.06
H -1.30 -0.03 2.12 -1.31 -0.02 2.01 0.84 0.99 -0.84 0.05
H -0.77 2.94 -1.89 -0.77 3.06 -1.83 -0.68 11.73 -3.08 0.61
H 0.87 0.22 -1.97 0.94 0.29 -1.95 -0.83 -0.61 0.99 -0.04
H 0.93 -1.69 -3.26 1.07 -1.84 -3.22 3.23 -0.01 -4.74 0.13
H -2.03 -3.43 -0.96 -2.07 -3.46 -0.81 -2.94 -3.28 0.90 0.18
H -2.24 -1.29 0.43 -2.17 -1.36 0.48 0.01 -0.60 -0.61 0.01

Sum of the work: 4.78 eV. Energy above the relaxed shape: 4.98 eV